Bonds broken and formed, computed (gas phase, 298.15 K, bond dissociation enthalpies in kJ/mol, machine-learned potential, ±3 kJ/mol):

COC(=O)CNS(=O)(=O)c1cccc([N+](=O)[O-])c1 + Cl (hydrogen chloride) -> COC(=O)CNS(=O)(=O)c1cccc([N+](=O)[O-])c1Cl + [H][H] (hydrogen): ΔH 106.5 kJ/mol
  broken: C-H in COC(=O)CNS(=O)(=O)c1cccc([N+](=O)[O-])c1 487.3, Cl-H in Cl (hydrogen chloride) 431.1
  formed: C-Cl in COC(=O)CNS(=O)(=O)c1cccc([N+](=O)[O-])c1Cl 376.5, H-H in [H][H] (hydrogen) 435.4